Computed conformers (isolated molecules, atoms numbered as in the SMILES, hydrogens last, ±0.1 kcal/mol):

CS(=O)(=O)c1[nH]nc2cc(/C=N/O)cc(C(N)=O)c12

conformer	shape	ΔE (kcal/mol)
1	C1-S2-C5-N6 -107°; C9-C10-C11-N12 -179°; C11-N12-O13-H26 180°; C14-C15-C16-N17 -48°; C15-C16-N17-H28 -19°	0.00
2	C1-S2-C5-N6 -107°; C9-C10-C11-N12 2°; C11-N12-O13-H26 -180°; C14-C15-C16-N17 -49°; C15-C16-N17-H28 -22°	1.64
3	C1-S2-C5-N6 -120°; C9-C10-C11-N12 -180°; C11-N12-O13-H26 180°; C14-C15-C16-N17 -148°; C15-C16-N17-H28 174°; hydrogen bond N17-H···O3 2.05 Å	2.75

CS(=O)(=O)c1[nH]nc2cc(/C=N\O)cc(C(N)=O)c12

conformer	shape	ΔE (kcal/mol)
1	C1-S2-C5-N6 -107°; C9-C10-C11-N12 -170°; C11-N12-O13-H26 180°; C14-C15-C16-N17 -46°; C15-C16-N17-H28 -174°	0.00
2	C1-S2-C5-N6 -107°; C9-C10-C11-N12 -2°; C11-N12-O13-H26 -180°; C14-C15-C16-N17 -48°; C15-C16-N17-H28 -22°	0.09
3	C1-S2-C5-N6 -119°; C9-C10-C11-N12 0°; C11-N12-O13-H26 -180°; C14-C15-C16-N17 -153°; C15-C16-N17-H28 173°; hydrogen bond N17-H···O3 2.01 Å	1.84

CS(=O)(=O)c1[nH]ncc1NO

conformer	shape	ΔE (kcal/mol)
1	C1-S2-C5-N6 -101°; C8-C9-N10-O11 149°; C9-N10-O11-H18 99°; hydrogen bond O11-H···O3 2.23 Å	0.00
2	C1-S2-C5-N6 -98°; C8-C9-N10-O11 -24°; C9-N10-O11-H18 125°	0.29
3	C1-S2-C5-N6 -106°; C8-C9-N10-O11 -105°; C9-N10-O11-H18 -88°; hydrogen bond O11-H···O3 2.10 Å	0.82
4	C1-S2-C5-N6 -97°; C8-C9-N10-O11 -27°; C9-N10-O11-H18 -60°	2.62

CS(=O)(=O)c1[nH]nnc1CCc1ccccc1S(N)(=O)=O

conformer	shape	ΔE (kcal/mol)
1	C1-S2-C5-N6 -115°; N8-C9-C10-C11 -106°; C9-C10-C11-C12 178°; C10-C11-C12-C13 -88°; C16-C17-S18-N19 -119°; hydrogen bond N19-H···O4 2.00 Å	0.00
2	C1-S2-C5-N6 -112°; N8-C9-C10-C11 -114°; C9-C10-C11-C12 178°; C10-C11-C12-C13 -90°; C16-C17-S18-N19 -116°; hydrogen bond N19-H···O3 2.01 Å	0.74
3	C1-S2-C5-N6 97°; N8-C9-C10-C11 -83°; C9-C10-C11-C12 64°; C10-C11-C12-C13 68°; C16-C17-S18-N19 8°	5.50

CS(=O)(=O)c1c(Br)cn(C(F)(F)F)c1C(F)F

conformer	shape	ΔE (kcal/mol)
1	C1-S2-C5-C6 70°; C8-N9-C10-F11 -141°; N9-C14-C15-F16 -73°	0.00
2	C1-S2-C5-C6 -69°; C8-N9-C10-F11 -144°; N9-C14-C15-F16 48°	0.23
3	C1-S2-C5-C6 -88°; C8-N9-C10-F11 -129°; N9-C14-C15-F16 131°	4.39

CS(=O)(=O)c1c(C#Cc2ccnnn2)c(C=O)cc2nccnc12

conformer	shape	ΔE (kcal/mol)
1	C1-S2-C5-C6 -123°; C6-C15-C16-O17 178°	0.00
2	C1-S2-C5-C6 180°; C6-C15-C16-O17 179°	1.51
3	C1-S2-C5-C6 -115°; C6-C15-C16-O17 -8°	4.47